## Computed geometry (isolated molecules, Å, at the energy minimum)

23
C11H7Cl2N3
N 0.6356 -0.0169 -0.3439
C -1.6897 2.4843 3.3267
H 2.4373 -1.2309 -4.3604
N 0.8504 -3.2203 -2.1684
C -0.8679 0.8537 1.3066
C -2.4844 1.4862 2.7691
C 0.0165 1.8149 1.7857
H -2.0694 3.1005 4.1262
N -2.1088 0.6873 1.7916
Cl 1.8063 -3.9883 -4.4671
C 0.9177 -0.9626 -1.3442
H 1.9378 0.4683 -2.5738
C -0.4103 2.6426 2.8144
Cl -4.0852 1.2578 3.3854
H -1.2948 -0.7647 -0.0790
C 0.5753 -2.3089 -1.2307
H 0.0882 -2.6755 -0.3362
C 1.9048 -1.4927 -3.4597
H 0.2432 3.4035 3.2160
C 1.6265 -0.5619 -2.4770
C 1.4803 -2.8034 -3.2475
C -0.5100 -0.0652 0.2158
H 1.0008 1.8924 1.3503
SMILES: Clc1ccc(/N=C/c2cccc(Cl)n2)cn1

23
C11H7Cl2N3
H -0.2526 -0.3167 -3.3769
C 0.6765 0.5085 -1.6262
H -0.8616 -0.8935 -0.1520
C 0.5356 -0.4308 -2.6463
C 2.4065 -1.5724 -1.7265
C 1.4072 -1.5047 -2.6941
H -1.2754 -2.0180 2.0289
C -1.5167 1.2148 2.9205
Cl 3.4993 -2.9161 -1.7493
C -0.8756 1.8789 -0.5409
C -1.0649 1.0757 0.6950
C -1.0450 -0.3147 0.7394
H 1.9113 1.0942 0.0344
C -1.2764 -0.9399 1.9591
N -0.1697 1.6284 -1.5724
H -1.4240 2.8165 -0.5346
N -1.3234 1.8332 1.7750
N 2.5920 -0.6715 -0.7817
H 1.3314 -2.2658 -3.4547
C -1.5061 -0.1686 3.0856
C 1.7400 0.3549 -0.7379
H -1.6854 -0.6045 4.0557
Cl -1.8228 2.2121 4.2998
SMILES: Clc1ccc(/N=C\c2cccc(Cl)n2)cn1

46
C16H23ClN4O2
C 0.6841 2.2433 0.4079
C 0.9947 -2.4641 -0.3391
C 2.9117 -2.9747 -1.7006
C -0.1388 2.4188 -1.9751
C -3.4509 1.3761 0.7677
H -1.1768 1.5712 2.1551
N 0.8423 2.5846 -2.7727
C 1.5385 -3.0391 -1.4842
Cl 4.2315 -0.9729 1.4603
N -1.6821 2.9086 -0.1940
H -1.6856 -0.9941 0.8890
C -0.2638 2.9591 -0.5758
C -1.1787 0.9229 1.2686
H -3.8939 -0.7543 1.1436
H -1.9605 0.9251 -0.6975
H -0.9021 -4.2224 -1.0606
H 2.5045 3.4149 -2.8795
H 3.3318 -3.4238 -2.5888
C -2.0559 1.5607 0.1922
C 0.2488 0.8237 0.7725
H 1.6879 2.2283 -0.0171
H 4.8069 -2.2812 -0.9428
H 2.0907 0.6586 1.6097
H 0.9109 -3.5330 -2.2086
O 1.8610 3.3489 -2.1713
N 1.1591 0.2999 1.7818
H -3.6693 0.2021 2.5984
C 3.7402 -2.3410 -0.7914
H -4.2232 1.3304 0.0032
H -0.9585 1.8570 -2.4035
C 3.1666 -1.7721 0.3401
H -3.6858 2.2127 1.4291
H 0.2220 -1.5360 2.0378
C -1.1808 -3.1714 -0.9762
H 0.2561 0.2068 -0.1422
H 1.8427 -1.4242 2.7039
C 1.8020 -1.8122 0.6103
H -1.1513 -2.7049 -1.9622
H 0.7258 2.8256 1.3332
H -1.8365 3.5336 0.5890
C -3.3149 0.0588 1.5782
C 1.2224 -1.1597 1.8486
H 0.0339 4.0075 -0.6178
H -2.1848 -3.0971 -0.5695
O -0.3413 -2.4907 -0.0613
N -1.8805 -0.3103 1.6113
SMILES: COc1cccc(Cl)c1CN[C@@H]1C[C@@H](/C=N\O)N[C@@H]2CCN[C@@H]12

23
C7H15N
H -0.7767 1.3245 0.1846
C 0.5064 0.3056 -1.2208
C -1.1818 -0.7859 0.3161
H 1.1713 0.9313 1.6498
C 1.7554 0.6415 -0.4054
H 0.5070 0.9362 -2.1128
H -0.5097 -0.2878 2.2901
C -1.9432 0.7317 -1.5058
H -1.7515 1.6457 -2.0679
H -0.6113 -2.0184 1.9620
H 2.7341 0.1611 1.4376
H 1.5795 -1.6126 1.9774
C 1.7149 0.1871 1.0508
N 1.1125 -1.1325 1.2227
H 1.9186 1.7223 -0.4121
H -2.0079 -0.0916 -2.2203
C -0.3119 -1.0618 1.5318
H -1.1341 -1.6459 -0.3576
H -2.9132 0.8279 -1.0177
H -2.2162 -0.7092 0.6634
C -0.8337 0.4653 -0.4939
H 0.5731 -0.7256 -1.5736
H 2.6185 0.1912 -0.8984
SMILES: C[C@@H]1CCCNCC1

20
C4H11FN2SSi
H 0.9573 -2.2229 -3.2230
C 0.3263 -1.4059 -1.5090
F 0.2563 -0.4539 -3.6428
S 0.8361 -2.6784 -0.5865
Si -0.1242 0.3701 0.5968
H -0.8127 2.6053 1.3595
H -0.0121 2.7134 -0.2032
C -0.7148 2.1227 0.3862
H -0.3176 0.4325 -1.8338
H -1.4663 -0.2144 2.5605
H -1.0242 -1.6664 1.6527
N -0.0569 -0.1985 -1.0881
H 1.5454 0.7915 2.3407
H -1.6901 2.1651 -0.1005
C 1.5701 0.3357 1.3491
H 1.9364 -0.6843 1.4478
H 2.2779 0.8973 0.7389
N 0.1927 -1.6530 -2.8799
H -2.3285 -0.6234 1.0759
C -1.3509 -0.6325 1.5587
SMILES: C[Si](C)(C)NC(=S)NF